Conformers, calculated (isolated molecules, atoms numbered as in the SMILES, hydrogens last, ±0.004 eV)

**CC(C)[C@@]1(F)NCC[C@@H]1S(N)(=O)=O**

conformer	shape	energy above the lowest (eV)
1	C1-C2-C4-F5 -68°; C8-C9-S10-N11 -57°; C9-S10-N11-H27 -55°	0.000
2	C1-C2-C4-F5 -179°; C8-C9-S10-N11 -56°; C9-S10-N11-H27 143°	0.053
3	C1-C2-C4-F5 -60°; C8-C9-S10-N11 -169°; C9-S10-N11-H27 94°	0.054
4	C1-C2-C4-F5 170°; C8-C9-S10-N11 -57°; C9-S10-N11-H27 -54°	0.059
5	C1-C2-C4-F5 169°; C8-C9-S10-N11 71°; C9-S10-N11-H27 113°	0.100

**CN(C)C=C=CC=O**

conformer	shape	energy above the lowest (eV)
1	C1-N2-C4-C5 -9°; C5-C6-C7-O8 -179°	0.000
2	C1-N2-C4-C5 -7°; C5-C6-C7-O8 180°	0.001
3	C1-N2-C4-C5 -143°; C5-C6-C7-O8 -3°	0.135

**CCC/N=C/S**

conformer	shape	energy above the lowest (eV)
1	C1-C2-C3-N4 -64°; C2-C3-N4-C5 119°; N4-C5-S6-H15 0°	0.000
2	C1-C2-C3-N4 178°; C2-C3-N4-C5 119°; N4-C5-S6-H15 0°	0.015
3	C1-C2-C3-N4 -62°; C2-C3-N4-C5 -122°; N4-C5-S6-H15 0°	0.023
4	C1-C2-C3-N4 -65°; C2-C3-N4-C5 120°; N4-C5-S6-H15 -179°	0.035
5	C1-C2-C3-N4 178°; C2-C3-N4-C5 120°; N4-C5-S6-H15 -179°	0.051